Tautomers (calculated, gas phase, 298.15 K, machine-learned potential, ±1.5 kJ/mol)

| tautomer A | tautomer B | ΔH (A to B) (kJ/mol) | ΔG (A to B) (kJ/mol) | B at equilibrium (%) |
| --- | --- | --- | --- | --- |
| OC1=CC(O)CN1F | O=C1CC(O)CN1F | -59.2 | -56.9 | >99 |
| OC1=CC(O)CN1S | O=C1CC(O)CN1S | -83.1 | -85.3 | >99 |